**Torsional profiles of O=[N+]([O-])/C=C/C(F)(F)F (calculated, isolated molecules, the rest relaxed at each angle, atoms numbered as in the SMILES, hydrogens last, machine-learned potential, ±0.4 kJ/mol)**

O1-N2-C4-C5 angle (degrees): relative energy (kJ/mol)
0: 0
30: 4
60: 13
90: 19
120: 13
150: 4
180: 0
210: 4
240: 13
270: 19
300: 13
330: 4